Electron affinities of radicals, calculated (gas phase, 298.15 K, ±2 kJ/mol)

radical: anion, electron affinity (kJ/mol)
[NH]C(=O)c1cc(C2CC2)n[nH]1: [NH-]C(=O)c1cc(C2CC2)n[nH]1, 324.4
NC(=O)C1=CC(C2CC2)=N[N]1: NC(=O)c1cc(C2CC2)n[n-]1, 315.6
[NH]C(=O)c1cc(CO)[nH]n1: [NH-]C(=O)c1cc(CO)[nH]n1, 281.5
NC(=O)c1cc(C[O])[nH]n1: NC(=O)c1cc(C[O-])[nH]n1, 275.3
NC(=O)C1=N[N]C(CO)=C1: NC(=O)c1cc(CO)[n-]n1, 358.6
[NH]C(=O)c1cc(CO)n[nH]1: [NH-]C(=O)c1cc(CO)n[nH]1, 343.9
NC(=O)c1cc(C[O])n[nH]1: NC(=O)c1cc(C[O-])n[nH]1, 214.2
NC(=O)C1=CC(CO)=N[N]1: NC(=O)c1cc(CO)n[n-]1, 357.8
[NH]C(=O)c1cc(Cl)[nH]n1: [NH-]C(=O)c1cc(Cl)[nH]n1, 293.9
NC(=O)C1=N[N]C(Cl)=C1: NC(=O)c1cc(Cl)[n-]n1, 359.8
[NH]C(=O)c1cc(Cl)n[nH]1: [NH-]C(=O)c1cc(Cl)n[nH]1, 350.6
NC(=O)C1=CC(Cl)=N[N]1: NC(=O)c1cc(Cl)n[n-]1, 359.8
[NH]C(=O)c1cc(F)[nH]n1: [NH-]C(=O)c1cc(F)[nH]n1, 290.2
NC(=O)C1=N[N]C(F)=C1: NC(=O)c1cc(F)[n-]n1, 350.9
[NH]C(=O)c1cc(O)n[nH]1: [NH-]C(=O)c1cc(O)n[nH]1, 330.3
NC(=O)c1cc([O])n[nH]1: NC(=O)c1cc([O-])n[nH]1, 227.4
NC(=O)C1=CC(O)=N[N]1: NC(=O)c1cc(O)n[n-]1, 304.5
[NH]C(=O)c1cc(S)[nH]n1: [NH-]C(=O)c1cc(S)[nH]n1, 291.4
NC(=O)c1cc([S])[nH]n1: NC(=O)c1cc([S-])[nH]n1, 272.2
NC(=O)C1=N[N]C(S)=C1: NC(=O)c1cc(S)[n-]n1, 320.0
[NH]C(=O)c1cc([N+](=O)[O-])n[nH]1: [NH-]C(=O)c1cc([N+](=O)[O-])n[nH]1, 381.9
NC(=O)C1=CC([N+](=O)[O-])=N[N]1: NC(=O)c1cc([N+](=O)[O-])n[n-]1, 438.0
[NH]Cc1cc(-c2ccccc2)[nH]n1: [NH-]Cc1cc(-c2ccccc2)[nH]n1, 87.4
NCC1=N[N]C(c2ccccc2)=C1: NCc1cc(-c2ccccc2)[n-]n1, 287.3
[NH]Cc1cc(-c2ccccc2)n[nH]1: [NH-]Cc1cc(-c2ccccc2)n[nH]1, 153.8
NCC1=CC(c2ccccc2)=N[N]1: NCc1cc(-c2ccccc2)n[n-]1, 287.3
[NH]Cc1cc(Br)n[nH]1: [NH-]Cc1cc(Br)n[nH]1, 166.0
NCC1=CC(Br)=N[N]1: NCc1cc(Br)n[n-]1, 317.2